Calculated effects of one substituent (gas phase, 298.15 K, ±0.6 kcal/mol)

Loss of hydrogen from the alcohol

| substituent | molecule | product | reaction enthalpy (kcal/mol) |
| --- | --- | --- | --- |
| acetyl | CC(=O)CC(O)Cc1ccccc1 | CC(=O)CC(=O)Cc1ccccc1 + [H][H] | 17.7 |
| fluoro | OC(CF)Cc1ccccc1 | O=C(CF)Cc1ccccc1 + [H][H] | 18.0 |
| carboxy | O=C(O)CC(O)Cc1ccccc1 | O=C(O)CC(=O)Cc1ccccc1 + [H][H] | 18.4 |
| methyl | CCC(O)Cc1ccccc1 | CCC(=O)Cc1ccccc1 + [H][H] | 15.1 |
| phenyl | OC(Cc1ccccc1)Cc1ccccc1 | O=C(Cc1ccccc1)Cc1ccccc1 + [H][H] | 15.5 |
| vinyl | C=CCC(O)Cc1ccccc1 | C=CCC(=O)Cc1ccccc1 + [H][H] | 16.2 |
| formyl | O=CCC(O)Cc1ccccc1 | O=CCC(=O)Cc1ccccc1 + [H][H] | 17.8 |
| methoxy | COCC(O)Cc1ccccc1 | COCC(=O)Cc1ccccc1 + [H][H] | 17.5 |

Proton affinity

| substituent | molecule | product | proton affinity (kcal/mol) |
| --- | --- | --- | --- |
| H | CN(C=O)COC(F)(F)F | CN(C=[OH+])COC(F)(F)F | 202.8 |
| hydroxy | O=CN(CO)COC(F)(F)F | OCN(C=[OH+])COC(F)(F)F | 199.2 |
| methyl | CCN(C=O)COC(F)(F)F | CCN(C=[OH+])COC(F)(F)F | 203.5 |
| methoxycarbonyl | COC(=O)CN(C=O)COC(F)(F)F | COC(=O)CN(C=[OH+])COC(F)(F)F | 205.7 |
| nitro | O=CN(COC(F)(F)F)C[N+](=O)[O-] | O=[N+]([O-])CN(C=[OH+])COC(F)(F)F | 188.9 |
| bromo | O=CN(CBr)COC(F)(F)F | [OH+]=CN(CBr)COC(F)(F)F | 195.2 |
| cyclobutyl | O=CN(COC(F)(F)F)CC1CCC1 | [OH+]=CN(COC(F)(F)F)CC1CCC1 | 205.5 |